## Computed acidities (gas phase, 298.15 K, machine-learned potential, ±0.4 kcal/mol)

### O=CC(O)C(O)[SiH3]

ion formed: atom, deprotonation enthalpy (kcal/mol)
O=CC(O)C([O-])[SiH3]: O, 348.1
O=C[C-](O)C(O)[SiH3]: C, 348.1
O=CC([O-])C(O)[SiH3]: O, 348.4

### COC(=O)C(C)Cl

COC(=O)[C-](C)Cl: C, 363.9

### COC(=O)COCCN

COC(=O)[CH-]OCCN: C, 366.7
COC(=O)COCC[NH-]: N, 389.0